# Computed vibrations (isolated molecules, harmonic)

## N=CCc1ccc([N+](=O)[O-])cc1, C8H8N2O2

Harmonic vibrations (cm^-1): 28, 55, 56, 93, 192, 216, 317, 334, 383, 418, 472, 509, 530, 621, 640, 700, 747, 764, 843, 855, 870, 885, 953, 985, 1001, 1027, 1037, 1111, 1119, 1134, 1170, 1198, 1225, 1281, 1314, 1338, 1348, 1387, 1418, 1449, 1480, 1535, 1585, 1649, 1656, 1694, 3046, 3053, 3114, 3188, 3188, 3234, 3235, 3465
Zero-point energy: 402 kJ/mol
Entropy at 298.15 K (vibrations below 60 cm^-1 counted as 60): 430.5 J/(mol K)
Rotational constants (GHz): 2.838, 0.443, 0.398

## CS(=O)(=O)c1ccc(CN)cc1, C8H11NO2S

Harmonic vibrations (cm^-1): 33, 46, 77, 140, 169, 216, 241, 253, 277, 317, 343, 412, 419, 453, 476, 528, 563, 640, 649, 723, 777, 808, 833, 865, 870, 974, 974, 982, 1000, 1007, 1037, 1076, 1118, 1124, 1180, 1188, 1198, 1232, 1295, 1327, 1349, 1351, 1378, 1417, 1445, 1460, 1463, 1509, 1533, 1620, 1648, 1662, 2997, 3057, 3060, 3166, 3176, 3177, 3201, 3206, 3214, 3509, 3600
Zero-point energy: 485 kJ/mol
Entropy at 298.15 K (vibrations below 60 cm^-1 counted as 60): 451.8 J/(mol K)
Rotational constants (GHz): 2.321, 0.409, 0.381